Effects of one substituent (computed, gas phase, 298.15 K, machine-learned potential, ±2 kJ/mol)

Bond dissociation enthalpy:

{"substituent": "2-thienyl", "molecule": "C#CCC(N=O)c1cccs1", "product": "C#C[CH]C(N=O)c1cccs1 + [H]", "bond_dissociation_enthalpy_kj_per_mol": 369}
{"substituent": "4-methoxyphenyl", "molecule": "C#CCC(N=O)c1ccc(OC)cc1", "product": "C#C[CH]C(N=O)c1ccc(OC)cc1 + [H]", "bond_dissociation_enthalpy_kj_per_mol": 369}
{"substituent": "ethynyl", "molecule": "C#CCC(C#C)N=O", "product": "C#C[CH]C(C#C)N=O + [H]", "bond_dissociation_enthalpy_kj_per_mol": 369}
{"substituent": "chloromethyl", "molecule": "C#CCC(CCl)N=O", "product": "C#C[CH]C(CCl)N=O + [H]", "bond_dissociation_enthalpy_kj_per_mol": 374}
{"substituent": "H", "molecule": "C#CCCN=O", "product": "C#C[CH]CN=O + [H]", "bond_dissociation_enthalpy_kj_per_mol": 375}
{"substituent": "methyl", "molecule": "C#CCC(C)N=O", "product": "C#C[CH]C(C)N=O + [H]", "bond_dissociation_enthalpy_kj_per_mol": 370}

{"substituent": "H", "molecule": "CSCOC(C)=S", "product": "CSC[O] + C[C]=S", "bond_dissociation_enthalpy_kj_per_mol": 386}
{"substituent": "cyano", "molecule": "CSCOC(=S)CC#N", "product": "CSC[O] + N#CC[C]=S", "bond_dissociation_enthalpy_kj_per_mol": 396}
{"substituent": "4-fluorophenyl", "molecule": "CSCOC(=S)Cc1ccc(F)cc1", "product": "CSC[O] + Fc1ccc(C[C]=S)cc1", "bond_dissociation_enthalpy_kj_per_mol": 396}
{"substituent": "dihydroxyboryl", "molecule": "CSCOC(=S)CB(O)O", "product": "CSC[O] + OB(O)C[C]=S", "bond_dissociation_enthalpy_kj_per_mol": 391}
{"substituent": "2-thienyl", "molecule": "CSCOC(=S)Cc1cccs1", "product": "CSC[O] + S=[C]Cc1cccs1", "bond_dissociation_enthalpy_kj_per_mol": 396}
{"substituent": "2-oxopropyl", "molecule": "CSCOC(=S)CCC(C)=O", "product": "CSC[O] + CC(=O)CC[C]=S", "bond_dissociation_enthalpy_kj_per_mol": 390}
{"substituent": "cyclobutyl", "molecule": "CSCOC(=S)CC1CCC1", "product": "CSC[O] + S=[C]CC1CCC1", "bond_dissociation_enthalpy_kj_per_mol": 390}

Proton affinity:

{"substituent": "acetamido", "molecule": "CC(=O)NCC(=O)N(C)CC(C)(C)C", "product": "CC(=O)NCC(=[OH+])N(C)CC(C)(C)C", "proton_affinity_kj_per_mol": 955}
{"substituent": "bromo", "molecule": "CN(CC(C)(C)C)C(=O)CBr", "product": "CN(CC(C)(C)C)C(=[OH+])CBr", "proton_affinity_kj_per_mol": 910}
{"substituent": "hydroxymethyl", "molecule": "CN(CC(C)(C)C)C(=O)CCO", "product": "CN(CC(C)(C)C)C(=[OH+])CCO", "proton_affinity_kj_per_mol": 949}
{"substituent": "mercapto", "molecule": "CN(CC(C)(C)C)C(=O)CS", "product": "CN(CC(C)(C)C)C(=[OH+])CS", "proton_affinity_kj_per_mol": 928}
{"substituent": "cyclopropyl", "molecule": "CN(CC(C)(C)C)C(=O)CC1CC1", "product": "CN(CC(C)(C)C)C(=[OH+])CC1CC1", "proton_affinity_kj_per_mol": 951}
{"substituent": "vinyl", "molecule": "C=CCC(=O)N(C)CC(C)(C)C", "product": "C=CCC(=[OH+])N(C)CC(C)(C)C", "proton_affinity_kj_per_mol": 939}
{"substituent": "methyl", "molecule": "CCC(=O)N(C)CC(C)(C)C", "product": "CCC(=[OH+])N(C)CC(C)(C)C", "proton_affinity_kj_per_mol": 931}
{"substituent": "4-chlorophenyl", "molecule": "CN(CC(C)(C)C)C(=O)Cc1ccc(Cl)cc1", "product": "CN(CC(C)(C)C)C(=[OH+])Cc1ccc(Cl)cc1", "proton_affinity_kj_per_mol": 936}